**Electron affinities of radicals (calculated, isolated molecules, 298.15 K, ±2 kJ/mol)**

radical: anion | electron affinity (kJ/mol)
[C]#CCCOC=C: [C-]#CCCOC=C | 296.4
[C]#CCCOC=CC#N: [C-]#CCCOC=CC#N | 328.9
[C]#CCCOC=CC1CCC1: [C-]#CCCOC=CC1CCC1 | 295.5
[C]#CCOC=CC(C)(C)C: [C-]#CCOC=CC(C)(C)C | 319.5